Geometry of C/C(=C\Oc1ccccc1)CCO, C11H14O2 (calculated, isolated molecules, Å, at the energy minimum)

27
C11H14O2
C -2.5806 -0.0696 0.6864
O -0.8249 -3.3153 1.8251
H 1.5049 1.6235 0.3847
C -1.5743 -2.4296 2.6353
H 2.1463 1.3659 -4.5122
C 2.0142 1.4192 -3.4409
H -0.0072 -0.9936 2.8390
H 0.3249 0.0758 -3.4218
C 0.9936 0.6957 -2.8426
H 3.3377 2.8800 -0.6901
H -3.0312 0.6461 1.3756
H -0.7522 -2.9155 0.9536
C 2.6867 2.2659 -1.2960
C 2.8692 2.2041 -2.6707
H -2.6353 -2.4664 2.3690
H -3.2352 -0.9424 0.6599
C 1.6608 1.5511 -0.6817
C 0.8244 0.7623 -1.4629
C -1.0566 -0.9978 2.5402
H -1.4745 -2.7952 3.6552
H -1.6107 -0.3762 3.2483
H -2.5557 0.3667 -0.3078
C -1.2059 -0.4390 1.1543
O -0.2232 0.0442 -0.9441
H 3.6655 2.7627 -3.1400
H 0.8686 -0.5877 0.7119
C -0.1292 -0.3350 0.3723

Rotational constants (GHz): 2.021, 0.323, 0.319